**Vibrations (calculated, gas phase, harmonic)**

**C#C[C@@]1(C)S[C@@H](CO)CCN1/C=N\c1cccc(CC)c1/C=N\O, C18H23N3O2S**

Vibrational wavenumbers, cm⁻¹: 9, 22, 36, 60, 66, 80, 90, 109, 122, 129, 143, 154, 155, 183, 192, 208, 214, 223, 236, 255, 258, 285, 301, 326, 344, 365, 380, 393, 411, 420, 424, 450, 460, 477, 490, 500, 530, 553, 577, 594, 608, 632, 645, 652, 676, 730, 731, 746, 779, 792, 809, 826, 850, 870, 886, 893, 909, 926, 941, 955, 973, 987, 988, 1017, 1037, 1053, 1065, 1071, 1091, 1097, 1098, 1117, 1124, 1172, 1177, 1184, 1205, 1206, 1236, 1256, 1264, 1268, 1295, 1298, 1301, 1311, 1333, 1341, 1361, 1375, 1377, 1391, 1401, 1408, 1408, 1454, 1466, 1477, 1487, 1490, 1496, 1497, 1502, 1505, 1517, 1522, 1526, 1620, 1634, 1695, 1701, 2176, 3009, 3030, 3038, 3042, 3043, 3054, 3060, 3087, 3101, 3106, 3121, 3133, 3142, 3158, 3163, 3168, 3174, 3180, 3189, 3203, 3459, 3833, 3859
Zero-point energy: 1014 kJ/mol
Entropy at 298.15 K (vibrations below 60 cm^-1 counted as 60): 688.3 J/(mol K)
Rotational constants (GHz): 0.340, 0.157, 0.135

**C#C[C@@]1(C)S[C@H](CO)CCN1/C=N/c1cccc(CC)c1/C=N/O, C18H23N3O2S**

Vibrational wavenumbers, cm⁻¹: 12, 21, 36, 47, 67, 83, 103, 106, 118, 138, 141, 146, 153, 170, 198, 205, 218, 241, 272, 288, 295, 300, 316, 319, 332, 358, 374, 383, 399, 405, 416, 421, 451, 465, 479, 498, 522, 547, 566, 576, 587, 599, 645, 647, 669, 671, 700, 750, 761, 792, 805, 823, 871, 888, 914, 915, 931, 949, 971, 974, 990, 991, 1001, 1030, 1037, 1060, 1074, 1086, 1096, 1103, 1111, 1123, 1140, 1176, 1182, 1200, 1208, 1216, 1224, 1256, 1274, 1281, 1289, 1302, 1314, 1317, 1323, 1361, 1377, 1386, 1391, 1405, 1406, 1416, 1428, 1432, 1444, 1477, 1485, 1488, 1495, 1496, 1502, 1506, 1513, 1514, 1517, 1614, 1640, 1672, 1680, 2170, 3008, 3029, 3037, 3046, 3048, 3049, 3067, 3087, 3093, 3102, 3112, 3117, 3132, 3134, 3141, 3145, 3149, 3172, 3190, 3205, 3459, 3812, 3839
Zero-point energy: 1013 kJ/mol
Entropy at 298.15 K (vibrations below 60 cm^-1 counted as 60): 687.3 J/(mol K)
Rotational constants (GHz): 0.387, 0.129, 0.119

**N[C@@H](CO)CC1CCC1, C7H15NO**

Vibrational wavenumbers, cm⁻¹: 54, 69, 107, 151, 176, 250, 269, 318, 358, 411, 459, 549, 574, 632, 774, 791, 855, 861, 905, 912, 938, 959, 983, 993, 1037, 1062, 1099, 1118, 1140, 1178, 1192, 1206, 1227, 1255, 1260, 1268, 1271, 1288, 1301, 1319, 1362, 1373, 1408, 1423, 1454, 1481, 1484, 1492, 1518, 1518, 1654, 2970, 3001, 3032, 3044, 3048, 3053, 3057, 3068, 3094, 3110, 3114, 3132, 3490, 3589, 3746
Zero-point energy: 576 kJ/mol
Entropy at 298.15 K (vibrations below 60 cm^-1 counted as 60): 411.0 J/(mol K)
Rotational constants (GHz): 4.161, 0.685, 0.677

**N/C=C/[C@@H]1C[C@@H]1[N+](=O)[O-], C5H8N2O2**

Vibrational wavenumbers, cm⁻¹: 41, 70, 122, 184, 219, 300, 362, 400, 434, 507, 572, 606, 660, 765, 808, 827, 840, 899, 928, 970, 1042, 1074, 1089, 1113, 1126, 1167, 1224, 1254, 1334, 1358, 1375, 1412, 1415, 1482, 1601, 1657, 1738, 3143, 3151, 3161, 3184, 3242, 3258, 3574, 3684
Zero-point energy: 355 kJ/mol
Entropy at 298.15 K (vibrations below 60 cm^-1 counted as 60): 391.4 J/(mol K)
Rotational constants (GHz): 2.674, 1.137, 0.955

**N/C=C/[C@@H]1C[C@H]1[N+](=O)[O-], C5H8N2O2**

Vibrational wavenumbers, cm⁻¹: 63, 70, 134, 151, 237, 275, 354, 361, 431, 493, 577, 628, 695, 736, 812, 826, 879, 937, 969, 988, 1030, 1067, 1076, 1115, 1144, 1161, 1227, 1242, 1307, 1338, 1370, 1406, 1430, 1480, 1605, 1658, 1737, 3146, 3154, 3158, 3177, 3252, 3259, 3570, 3678
Zero-point energy: 355 kJ/mol
Entropy at 298.15 K (vibrations below 60 cm^-1 counted as 60): 393.5 J/(mol K)
Rotational constants (GHz): 3.554, 0.834, 0.737

**N/C=C\[C@@H]1C[C@@H]1[N+](=O)[O-], C5H8N2O2**

Vibrational wavenumbers, cm⁻¹: 35, 52, 129, 162, 266, 270, 368, 388, 505, 545, 639, 654, 675, 710, 786, 831, 840, 880, 945, 959, 1041, 1080, 1086, 1108, 1127, 1162, 1208, 1221, 1313, 1341, 1373, 1413, 1452, 1483, 1601, 1662, 1713, 3134, 3157, 3195, 3218, 3238, 3256, 3564, 3672
Zero-point energy: 356 kJ/mol
Entropy at 298.15 K (vibrations below 60 cm^-1 counted as 60): 389.6 J/(mol K)
Rotational constants (GHz): 2.198, 1.517, 1.172